Bond dissociation enthalpies (computed, isolated molecules, 298.15 K, ±0.5 kcal/mol)

**CS(=O)CC(=O)SCCCl**

bond: radicals formed | bond dissociation enthalpy (kcal/mol)
C-S: methyl radical, [CH3] + O=[S]CC(=O)SCCCl | 55.5
C-S: C[S]=O + [CH2]C(=O)SCCCl | 47.2
C-C: [CH2]S(C)=O + O=[C]SCCCl | 82.4
C-S: CS(=O)C[C]=O + [S]CCCl | 76.3
C-S: CS(=O)CC(=O)[S] + [CH2]CCl | 76.2
C-C: [CH2]SC(=O)CS(C)=O + [CH2]Cl | 83.3
C-Cl: [CH2]CSC(=O)CS(C)=O + chlorine atom, [Cl] | 84.1
C-H: [CH2]S(=O)CC(=O)SCCCl + hydrogen atom, [H] | 101.9
C-H: CS(=O)[CH]C(=O)SCCCl + hydrogen atom, [H] | 93.9
C-H: CS(=O)CC(=O)S[CH]CCl + hydrogen atom, [H] | 95.6
C-H: CS(=O)CC(=O)SC[CH]Cl + hydrogen atom, [H] | 98.2

**CS(=O)CSC(=O)CC(C)(C)C**

C-S: methyl radical, [CH3] + CC(C)(C)CC(=O)SC[S]=O | 55.1
C-S: C[S]=O + [CH2]SC(=O)CC(C)(C)C | 47.7
C-S: [CH2]S(C)=O + CC(C)(C)CC(=O)[S] | 77.1
C-S: CS(=O)C[S] + CC(C)(C)C[C]=O | 75.8
C-C: CS(=O)CS[C]=O + [CH2]C(C)(C)C | 84.8
C-C: [CH2]C(=O)SCS(C)=O + tert-butyl radical, C[C](C)C | 82.7
C-C: C[C](C)CC(=O)SCS(C)=O + methyl radical, [CH3] | 86.8
C-H: [CH2]S(=O)CSC(=O)CC(C)(C)C + hydrogen atom, [H] | 101.2
C-H: CS(=O)[CH]SC(=O)CC(C)(C)C + hydrogen atom, [H] | 95.0
C-H: CS(=O)CSC(=O)[CH]C(C)(C)C + hydrogen atom, [H] | 93.7
C-H: [CH2]C(C)(C)CC(=O)SCS(C)=O + hydrogen atom, [H] | 102.5

**CS(=O)CSC(=O)CC1CCC1**

C-S: methyl radical, [CH3] + O=[S]CSC(=O)CC1CCC1 | 54.6
C-S: C[S]=O + [CH2]SC(=O)CC1CCC1 | 47.2
C-S: [CH2]S(C)=O + O=C([S])CC1CCC1 | 76.5
C-S: CS(=O)C[S] + O=[C]CC1CCC1 | 75.5
C-C: CS(=O)CS[C]=O + [CH2]C1CCC1 | 83.2
C-C: [CH2]C(=O)SCS(C)=O + [CH]1CCC1 | 86.0
C-H: [CH2]S(=O)CSC(=O)CC1CCC1 + hydrogen atom, [H] | 102.0
C-H: CS(=O)[CH]SC(=O)CC1CCC1 + hydrogen atom, [H] | 94.6
C-H: CS(=O)CSC(=O)[CH]C1CCC1 + hydrogen atom, [H] | 91.1
C-H: CS(=O)CSC(=O)C[C]1CCC1 + hydrogen atom, [H] | 99.2
C-H: CS(=O)CSC(=O)CC1[CH]CC1 + hydrogen atom, [H] | 100.6
C-H: CS(=O)CSC(=O)CC1C[CH]C1 + hydrogen atom, [H] | 100.2